**Bond strengths (computed, gas phase, 298.15 K, machine-learned potential, ±0.5 kcal/mol)**

C=C=CCC#N

bond,radicals formed,bond dissociation enthalpy (kcal/mol)
C-C,[CH2]C=C=C + [C]#N,106.5
C-H,C=C=[C]CC#N + [H],91.2
C-H,[CH]=C=CCC#N + [H],90.6
C-H,C=C=C[CH]C#N + [H],82.0
C-C,[CH]=C=C + [CH2]C#N,71.5

N#CCC(=O)NCCO

bond,radicals formed,bond dissociation enthalpy (kcal/mol)
C-C,[C]#N + [CH2]C(=O)NCCO,116.0
N-H,N#CCC(=O)[N]CCO + [H],110.2
O-H,N#CCC(=O)NCC[O] + [H],106.0
C-N,N#CCC([NH])=O + [CH2]CO,101.2
C-N,N#CC[C]=O + [NH]CCO,100.6
C-O,[CH2]CNC(=O)CC#N + [OH],96.1
C-H,N#CCC(=O)N[CH]CO + [H],94.3
C-H,N#CCC(=O)NC[CH]O + [H],92.7
C-H,N#C[CH]C(=O)NCCO + [H],91.8
C-C,[CH2]NC(=O)CC#N + [CH2]O,82.0
C-C,[CH2]C#N + O=[C]NCCO,80.8

O=[N+]([O-])c1nc(Cl)c[nH]1

bond,radicals formed,bond dissociation enthalpy (kcal/mol)
C-H,O=[N+]([O-])c1nc(Cl)[c][nH]1 + [H],122.5
C-Cl,O=[N+]([O-])c1n[c]c[nH]1 + [Cl],99.5
N-H,O=[N+]([O-])C1=NC(Cl)=C[N]1 + [H],97.4
C-N,O=[N+][O-] + Clc1c[nH][c]n1,73.1

CS(=O)C1CC1Cl

bond,radicals formed,bond dissociation enthalpy (kcal/mol)
C-H,CS(=O)C1[CH]C1Cl + [H],108.8
C-H,CS(=O)[C]1CC1Cl + [H],107.3
C-H,CS(=O)C1C[C]1Cl + [H],106.4
C-H,[CH2]S(=O)C1CC1Cl + [H],102.4
C-Cl,CS(=O)C1[CH]C1 + [Cl],91.3
C-S,C[S]=O + ClC1[CH]C1,62.9
C-S,[CH3] + O=[S]C1CC1Cl,54.4

CS(=O)(=O)CCC(Cl)CF

bond,radicals formed,bond dissociation enthalpy (kcal/mol)
C-F,[CH2]C(Cl)CCS(C)(=O)=O + [F],111.2
C-H,[CH2]S(=O)(=O)CCC(Cl)CF + [H],105.0
C-H,CS(=O)(=O)[CH]CC(Cl)CF + [H],100.7
C-H,CS(=O)(=O)CCC(Cl)[CH]F + [H],99.2
C-H,CS(=O)(=O)C[CH]C(Cl)CF + [H],97.3
C-H,CS(=O)(=O)CC[C](Cl)CF + [H],97.3
C-C,[CH2]S(C)(=O)=O + [CH2]C(Cl)CF,93.5
C-C,CS(=O)(=O)CC[CH]Cl + [CH2]F,89.8
C-C,[CH2]CS(C)(=O)=O + FC[CH]Cl,88.0
C-Cl,CS(=O)(=O)CC[CH]CF + [Cl],84.3
C-S,[CH3] + O=[S](=O)CCC(Cl)CF,72.3
C-S,C[S](=O)=O + [CH2]CC(Cl)CF,72.1

C=C(C=CS(C)(=O)=O)NC(C)=O

bond,radicals formed,bond dissociation enthalpy (kcal/mol)
C-H,[CH]=C(C=CS(C)(=O)=O)NC(C)=O + [H],113.7
C-C,C=[C]NC(C)=O + [CH]=CS(C)(=O)=O,112.5
C-H,C=C(C=[C]S(C)(=O)=O)NC(C)=O + [H],109.1
C-H,[CH2]S(=O)(=O)C=CC(=C)NC(C)=O + [H],104.0
C-H,C=C([C]=CS(C)(=O)=O)NC(C)=O + [H],102.7
C-N,C=[C]C=CS(C)(=O)=O + CC([NH])=O,99.4
C-H,[CH2]C(=O)NC(=C)C=CS(C)(=O)=O + [H],98.1
N-H,C=C(C=CS(C)(=O)=O)[N]C(C)=O + [H],96.0
C-C,C=C(C=CS(C)(=O)=O)N[C]=O + [CH3],88.6
C-N,C=C([NH])C=CS(C)(=O)=O + C[C]=O,81.9
C-S,[CH]=CC(=C)NC(C)=O + C[S](=O)=O,79.5
C-S,C=C(C=C[S](=O)=O)NC(C)=O + [CH3],72.2

NCC1CCOC1

bond,radicals formed,bond dissociation enthalpy (kcal/mol)
N-H,[NH]CC1CCOC1 + [H],99.2
C-H,NCC1[CH]COC1 + [H],98.7
C-H,NC[C]1CCOC1 + [H],96.9
C-H,NCC1C[CH]OC1 + [H],93.4
C-H,NCC1[CH]OCC1 + [H],93.3
C-H,N[CH]C1CCOC1 + [H],92.2
C-N,[NH2] + [CH2]C1CCOC1,85.5
C-C,[CH2]N + [CH]1CCOC1,80.3

CC(OC(O)C=Cc1c(C(C)(C)C)nnc(N)c1F)c1nnco1

bond,radicals formed,bond dissociation enthalpy (kcal/mol)
C-F,CC(OC(O)C=Cc1[c]c(N)nnc1C(C)(C)C)c1nnco1 + [F],122.8
C-H,CC(OC(O)C=Cc1c(C(C)(C)C)nnc(N)c1F)c1nn[c]o1 + [H],121.2
C-C,[CH]=CC(O)OC(C)c1nnco1 + CC(C)(C)c1[c]c(F)c(N)nn1,115.6
C-C,C[CH]OC(O)C=Cc1c(C(C)(C)C)nnc(N)c1F + [c]1nnco1,114.1
C-H,CC(OC(O)[C]=Cc1c(C(C)(C)C)nnc(N)c1F)c1nnco1 + [H],110.7
C-N,CC(OC(O)C=Cc1c(F)[c]nnc1C(C)(C)C)c1nnco1 + [NH2],109.0
O-H,CC(OC([O])C=Cc1c(C(C)(C)C)nnc(N)c1F)c1nnco1 + [H],106.4
C-H,[CH2]C(OC(O)C=Cc1c(C(C)(C)C)nnc(N)c1F)c1nnco1 + [H],104.0
C-C,CC(O[CH]O)c1nnco1 + [CH]=Cc1c(C(C)(C)C)nnc(N)c1F,103.0
C-H,CC(OC(O)C=[C]c1c(C(C)(C)C)nnc(N)c1F)c1nnco1 + [H],102.8
C-H,[CH2]C(C)(C)c1nnc(N)c(F)c1C=CC(O)OC(C)c1nnco1 + [H],99.8
N-H,CC(OC(O)C=Cc1c(C(C)(C)C)nnc([NH])c1F)c1nnco1 + [H],99.5
C-C,CC(OC(O)C=Cc1[c]nnc(N)c1F)c1nnco1 + C[C](C)C,94.5
C-H,C[C](OC(O)C=Cc1c(C(C)(C)C)nnc(N)c1F)c1nnco1 + [H],84.1
C-O,CC(O[CH]C=Cc1c(C(C)(C)C)nnc(N)c1F)c1nnco1 + [OH],83.1
C-C,[CH3] + CC(C)(C)c1nnc(N)c(F)c1C=CC(O)O[CH]c1nnco1,81.7
C-H,CC(O[C](O)C=Cc1c(C(C)(C)C)nnc(N)c1F)c1nnco1 + [H],79.2
C-O,C[CH]c1nnco1 + CC(C)(C)c1nnc(N)c(F)c1C=CC([O])O,78.0
C-O,CC([O])c1nnco1 + CC(C)(C)c1nnc(N)c(F)c1C=C[CH]O,76.6
C-C,C[C](C)c1nnc(N)c(F)c1C=CC(O)OC(C)c1nnco1 + [CH3],75.7